Calculated electron affinities of radicals (gas phase, 298.15 K, ±0.02 eV)

radical	anion	electron affinity (eV)
[S]C=Cc1ccco1	[S-]C=Cc1ccco1	2.312